**Computed reaction enthalpies from bond strengths (isolated molecules, 298.15 K, bond dissociation enthalpies in kJ/mol, from a machine-learned potential, ±2 kJ/mol)**

C=CC=NO + OO → OC=CC=NO + O; broken C-H in C=CC=NO 469, O-O in OO 210; formed C-O in OC=CC=NO 483, H-O in O 496; ΔH 679 - 979 = -300 kJ/mol

C=CC(Cl)OC(C)=N + C → CC + C=CC(Cl)OC=N; broken C-C in C=CC(Cl)OC(C)=N 404, C-H in C 438; formed C-C in CC 377, C-H in C=CC(Cl)OC=N 427; ΔH 842 - 804 = 38 kJ/mol

COC(C)(CC#N)OC + OO → COC(C)(O)OC + N#CCO; broken C-C in COC(C)(CC#N)OC 340, O-O in OO 210; formed C-O in COC(C)(O)OC 432, C-O in N#CCO 348; ΔH 550 - 780 = -230 kJ/mol